**Calculated conformers (isolated molecules, atoms numbered as in the SMILES, hydrogens last, from a machine-learned potential, ±0.1 kcal/mol)**

O=CCSC(=O)Cc1ccc(F)cc1

conformer: shape, energy above the lowest (kcal/mol)
1: O1-C2-C3-S4 125°; C2-C3-S4-C5 85°; C3-S4-C5-O6 3°; S4-C5-C7-C8 98°; C5-C7-C8-C9 -105°, 0.00
2: O1-C2-C3-S4 130°; C2-C3-S4-C5 82°; C3-S4-C5-O6 2°; S4-C5-C7-C8 92°; C5-C7-C8-C9 68°, 0.03
3: O1-C2-C3-S4 -124°; C2-C3-S4-C5 -88°; C3-S4-C5-O6 1°; S4-C5-C7-C8 98°; C5-C7-C8-C9 -107°, 0.11
4: O1-C2-C3-S4 -169°; C2-C3-S4-C5 61°; C3-S4-C5-O6 1°; S4-C5-C7-C8 95°; C5-C7-C8-C9 65°, 0.44
5: O1-C2-C3-S4 5°; C2-C3-S4-C5 69°; C3-S4-C5-O6 4°; S4-C5-C7-C8 63°; C5-C7-C8-C9 51°, 0.94

C#CC#CCC1CCC1

1: C4-C5-C6-C7 -53°, 0.00
2: C4-C5-C6-C7 173°, 0.19
3: C4-C5-C6-C7 -51°, 1.09

CN(C)[C@@H]1C=CCC[C@@H]1N(C)C

1: C1-N2-C4-C5 -60°; C8-C9-N10-C11 56°, 0.00
2: C1-N2-C4-C5 -76°; C8-C9-N10-C11 175°, 0.45
3: C1-N2-C4-C5 -86°; C8-C9-N10-C11 80°, 1.47
4: C1-N2-C4-C5 -173°; C8-C9-N10-C11 75°, 1.79

C=C(O)c1nc2c(F)c(SCN)c(S(=O)(=O)CF)nc2o1

1: C1-C2-O3-H24 -180°; C1-C2-C4-N5 180°; C7-C9-S10-C11 -73°; C9-S10-C11-N12 -59°; S10-C11-N12-H27 -48°; hydrogen bond O3-H···N5 2.17 Å, 0.00
2: C1-C2-O3-H24 180°; C1-C2-C4-N5 180°; C7-C9-S10-C11 -91°; C9-S10-C11-N12 61°; S10-C11-N12-H27 -71°; hydrogen bond O3-H···N5 2.17 Å, 0.72
3: C1-C2-O3-H24 -180°; C1-C2-C4-N5 179°; C7-C9-S10-C11 -88°; C9-S10-C11-N12 -173°; S10-C11-N12-H27 -61°; hydrogen bond O3-H···N5 2.17 Å, 1.36
4: C1-C2-O3-H24 -180°; C1-C2-C4-N5 180°; C7-C9-S10-C11 89°; C9-S10-C11-N12 -56°; S10-C11-N12-H27 -71°; hydrogen bond O3-H···N5 2.17 Å, 3.42
5: C1-C2-O3-H24 180°; C1-C2-C4-N5 -179°; C7-C9-S10-C11 92°; C9-S10-C11-N12 -55°; S10-C11-N12-H27 -75°; hydrogen bond O3-H···N5 2.17 Å, 3.49

CC(=O)c1ocnc1OC(=O)c1cc(S(N)(=O)=O)ns1

1: C1-C2-C4-O5 2°; N7-C8-O9-C10 -120°; C8-O9-C10-O11 10°; O9-C10-C12-C13 1°; C13-C14-S15-N16 144°, 0.00
2: C1-C2-C4-O5 3°; N7-C8-O9-C10 -119°; C8-O9-C10-O11 11°; O9-C10-C12-C13 -175°; C13-C14-S15-N16 158°, 0.05
3: C1-C2-C4-O5 -3°; N7-C8-O9-C10 120°; C8-O9-C10-O11 -9°; O9-C10-C12-C13 178°; C13-C14-S15-N16 -148°, 0.05
4: C1-C2-C4-O5 4°; N7-C8-O9-C10 -121°; C8-O9-C10-O11 11°; O9-C10-C12-C13 -179°; C13-C14-S15-N16 175°, 0.10